Computed enthalpies of homolysis (isolated molecules, 298.15 K, some bonds left out, ±0.5 kcal/mol)

**OCCC1COCc2c1ccc(B(O)O)c2O**

| bond | radicals formed | enthalpy of homolysis (kcal/mol) |
| --- | --- | --- |
| B-O | O[B]c1ccc2c(c1O)COCC2CCO + [OH] (hydroxyl radical) | 147.4 |
| C-B | OCCC1COCc2c(O)[c]ccc21 + O[B]O | 120.0 |
| C-O | OCCC1COCc2[c]c(B(O)O)ccc21 + [OH] (hydroxyl radical) | 116.6 |
| O-H | [O]B(O)c1ccc2c(c1O)COCC2CCO + [H] (hydrogen atom) | 115.0 |
| C-H | OCCC1COCc2c1[c]cc(B(O)O)c2O + [H] (hydrogen atom) | 113.5 |
| C-H | OCCC1COCc2c1c[c]c(B(O)O)c2O + [H] (hydrogen atom) | 110.1 |
| O-H | [O]CCC1COCc2c1ccc(B(O)O)c2O + [H] (hydrogen atom) | 105.6 |
| C-H | OC[CH]C1COCc2c1ccc(B(O)O)c2O + [H] (hydrogen atom) | 100.2 |
| C-H | OCCC1[CH]OCc2c1ccc(B(O)O)c2O + [H] (hydrogen atom) | 96.9 |
| C-H | O[CH]CC1COCc2c1ccc(B(O)O)c2O + [H] (hydrogen atom) | 94.6 |
| C-O | [OH] (hydroxyl radical) + [CH2]CC1COCc2c1ccc(B(O)O)c2O | 92.9 |
| C-C | [CH2]O + [CH2]C1COCc2c1ccc(B(O)O)c2O | 85.8 |
| C-H | OCC[C]1COCc2c1ccc(B(O)O)c2O + [H] (hydrogen atom) | 85.6 |
| O-H | [O]c1c(B(O)O)ccc2c1COCC2CCO + [H] (hydrogen atom) | 84.5 |
| C-H | OCCC1CO[CH]c2c1ccc(B(O)O)c2O + [H] (hydrogen atom) | 82.1 |
| C-C | [CH2]CO + OB(O)c1ccc2c(c1O)COC[CH]2 | 76.3 |

**[SiH3]c1ccc(C2CCC2)cc1**

| bond | radicals formed | enthalpy of homolysis (kcal/mol) |
| --- | --- | --- |
| C-H | [SiH3]c1c[c]c(C2CCC2)cc1 + [H] (hydrogen atom) | 111.8 |
| C-H | [SiH3]c1[c]cc(C2CCC2)cc1 + [H] (hydrogen atom) | 111.0 |
| C-C | [SiH3]c1cc[c]cc1 + [CH]1CCC1 | 103.8 |
| C-H | [SiH3]c1ccc(C2[CH]CC2)cc1 + [H] (hydrogen atom) | 100.3 |
| C-H | [SiH3]c1ccc(C2C[CH]C2)cc1 + [H] (hydrogen atom) | 100.2 |
| C-Si | [SiH3] + [c]1ccc(C2CCC2)cc1 | 98.2 |
| Si-H | [SiH2]c1ccc(C2CCC2)cc1 + [H] (hydrogen atom) | 90.1 |
| C-H | [SiH3]c1ccc([C]2CCC2)cc1 + [H] (hydrogen atom) | 85.7 |

**O=C(CCCO)OCC(F)F**

| bond | radicals formed | enthalpy of homolysis (kcal/mol) |
| --- | --- | --- |
| C-F | O=C(CCCO)OC[CH]F + [F] (fluorine atom) | 119.4 |
| O-H | [O]CCCC(=O)OCC(F)F + [H] (hydrogen atom) | 106.1 |
| C-H | O=C(CCCO)OC[C](F)F + [H] (hydrogen atom) | 102.8 |
| C-O | O=[C]CCCO + [O]CC(F)F | 100.9 |
| C-H | O=C(CCCO)O[CH]C(F)F + [H] (hydrogen atom) | 100.0 |
| C-H | O=C(C[CH]CO)OCC(F)F + [H] (hydrogen atom) | 99.9 |
| C-C | O=[C]OCC(F)F + [CH2]CCO | 96.9 |
| C-O | [CH2]CCC(=O)OCC(F)F + [OH] (hydroxyl radical) | 95.7 |
| C-H | O=C([CH]CCO)OCC(F)F + [H] (hydrogen atom) | 94.2 |
| C-H | O=C(CC[CH]O)OCC(F)F + [H] (hydrogen atom) | 93.6 |
| C-C | [CH2]OC(=O)CCCO + F[CH]F | 93.0 |
| C-O | [O]C(=O)CCCO + [CH2]C(F)F | 89.5 |
| C-C | [CH2]CC(=O)OCC(F)F + [CH2]O | 87.8 |
| C-C | [CH2]C(=O)OCC(F)F + [CH2]CO | 87.5 |

**Sc1ncccc1CCl**

| bond | radicals formed | enthalpy of homolysis (kcal/mol) |
| --- | --- | --- |
| C-H | Sc1nc[c]cc1CCl + [H] (hydrogen atom) | 114.2 |
| C-H | Sc1ncc[c]c1CCl + [H] (hydrogen atom) | 112.6 |
| C-H | Sc1n[c]ccc1CCl + [H] (hydrogen atom) | 108.1 |
| C-C | Sc1[c]cccn1 + [CH2]Cl | 101.3 |
| S-H | [S]c1ncccc1CCl + [H] (hydrogen atom) | 86.6 |
| C-H | Sc1ncccc1[CH]Cl + [H] (hydrogen atom) | 86.1 |
| C-S | [SH] (sulfanyl radical) + ClCc1[c]nccc1 | 85.2 |
| C-Cl | [CH2]c1cccnc1S + [Cl] (chlorine atom) | 70.6 |

**CN(C)CN(C)C(=O)CC(F)(F)F**

| bond | radicals formed | enthalpy of homolysis (kcal/mol) |
| --- | --- | --- |
| C-F | CN(C)CN(C)C(=O)C[C](F)F + [F] (fluorine atom) | 127.0 |
| C-H | CN(C)CN(C)C(=O)[CH]C(F)(F)F + [H] (hydrogen atom) | 100.0 |
| C-C | [CH2]C(=O)N(C)CN(C)C + F[C](F)F | 94.8 |
| C-H | [CH2]N(CN(C)C)C(=O)CC(F)(F)F + [H] (hydrogen atom) | 94.4 |
| C-H | [CH2]N(C)CN(C)C(=O)CC(F)(F)F + [H] (hydrogen atom) | 93.3 |
| C-N | C[N]CN(C)C + O=[C]CC(F)(F)F | 92.0 |
| C-N | CN(C)C[N]C(=O)CC(F)(F)F + [CH3] (methyl radical) | 88.9 |
| C-C | CN(C)CN(C)[C]=O + [CH2]C(F)(F)F | 84.8 |
| C-N | [CH2]N(C)C + C[N]C(=O)CC(F)(F)F | 84.4 |
| C-N | [CH3] (methyl radical) + C[N]CN(C)C(=O)CC(F)(F)F | 80.1 |
| C-N | C[N]C + [CH2]N(C)C(=O)CC(F)(F)F | 75.3 |

**CC(=O)Nc1cccc([N+](=O)[O-])c1F**

| bond | radicals formed | enthalpy of homolysis (kcal/mol) |
| --- | --- | --- |
| C-F | CC(=O)Nc1[c]c([N+](=O)[O-])ccc1 + [F] (fluorine atom) | 122.1 |
| C-H | CC(=O)Nc1cc[c]c([N+](=O)[O-])c1F + [H] (hydrogen atom) | 116.2 |
| C-H | CC(=O)Nc1c[c]cc([N+](=O)[O-])c1F + [H] (hydrogen atom) | 114.0 |
| C-H | CC(=O)Nc1[c]ccc([N+](=O)[O-])c1F + [H] (hydrogen atom) | 113.9 |
| C-N | CC([NH])=O + O=[N+]([O-])c1ccc[c]c1F | 112.4 |
| N-H | CC(=O)[N]c1cccc([N+](=O)[O-])c1F + [H] (hydrogen atom) | 100.3 |
| C-H | [CH2]C(=O)Nc1cccc([N+](=O)[O-])c1F + [H] (hydrogen atom) | 98.1 |
| C-C | [CH3] (methyl radical) + O=[C]Nc1cccc([N+](=O)[O-])c1F | 89.5 |
| C-N | C[C]=O (acetyl radical) + [NH]c1cccc([N+](=O)[O-])c1F | 84.2 |
| C-N | CC(=O)Nc1ccc[c]c1F + O=[N+][O-] | 68.7 |

**Oc1n[nH]nc1F**

| bond | radicals formed | enthalpy of homolysis (kcal/mol) |
| --- | --- | --- |
| C-F | Oc1[c]n[nH]n1 + [F] (fluorine atom) | 128.5 |
| C-O | [OH] (hydroxyl radical) + Fc1[c]n[nH]n1 | 117.6 |
| N-H | OC1=N[N]N=C1F + [H] (hydrogen atom) | 98.1 |
| O-H | [O]c1n[nH]nc1F + [H] (hydrogen atom) | 87.2 |

**CN(C)CCCCCC(C)(C)C**

| bond | radicals formed | enthalpy of homolysis (kcal/mol) |
| --- | --- | --- |
| C-H | [CH2]C(C)(C)CCCCCN(C)C + [H] (hydrogen atom) | 101.9 |
| C-H | CN(C)CC[CH]CCC(C)(C)C + [H] (hydrogen atom) | 99.0 |
| C-H | CN(C)CCCC[CH]C(C)(C)C + [H] (hydrogen atom) | 98.9 |
| C-H | CN(C)CCC[CH]CC(C)(C)C + [H] (hydrogen atom) | 98.3 |
| C-H | CN(C)C[CH]CCCC(C)(C)C + [H] (hydrogen atom) | 98.2 |
| C-H | [CH2]N(C)CCCCCC(C)(C)C + [H] (hydrogen atom) | 92.9 |
| C-H | CN(C)[CH]CCCCC(C)(C)C + [H] (hydrogen atom) | 92.0 |
| C-C | [CH2]CN(C)C + [CH2]CCC(C)(C)C | 88.7 |
| C-C | [CH2]CCCN(C)C + [CH2]C(C)(C)C | 88.6 |
| C-C | [CH2]CCN(C)C + [CH2]CC(C)(C)C | 88.1 |
| C-C | C[C](C)CCCCCN(C)C + [CH3] (methyl radical) | 86.2 |
| C-C | [CH2]CCCCN(C)C + C[C](C)C (tert-butyl radical) | 85.8 |
| C-C | [CH2]N(C)C + [CH2]CCCC(C)(C)C | 80.7 |
| C-N | C[N]C + [CH2]CCCCC(C)(C)C | 79.1 |
| C-N | [CH3] (methyl radical) + C[N]CCCCCC(C)(C)C | 77.7 |